# Bond strengths (computed, gas phase, 298.15 K, some bonds left out, from a machine-learned potential, ±0.02 eV)

## CCC(=N)N

bond	radicals formed	bond dissociation enthalpy (eV)
C-C	methyl radical, [CH3] + [CH2]C(=N)N	3.583
C-C	ethyl radical, [CH2]C + N=[C]N	3.851
C-N	CC[C]=N + amino radical, [NH2]	4.152
C-H	[CH2]CC(=N)N + hydrogen atom, [H]	4.384
C-H	C[CH]C(=N)N + hydrogen atom, [H]	3.980
N-H	CCC(=[N])N + hydrogen atom, [H]	4.157
N-H	CCC([NH])=N + hydrogen atom, [H]	4.361

## Fc1ccc(C2CC2C=Cc2ccncc2)cc1

bond	radicals formed	bond dissociation enthalpy (eV)
C-F	fluorine atom, [F] + [c]1ccc(C2CC2C=Cc2ccncc2)cc1	5.518
C-C	Fc1cc[c]cc1 + [CH]1CC1C=Cc1ccncc1	4.964
C-C	Fc1ccc(C2[CH]C2)cc1 + [CH]=Cc1ccncc1	4.826
C-C	[CH]=CC1CC1c1ccc(F)cc1 + [c]1ccncc1	5.096
C-H	Fc1[c]cc(C2CC2C=Cc2ccncc2)cc1 + hydrogen atom, [H]	4.989
C-H	Fc1c[c]c(C2CC2C=Cc2ccncc2)cc1 + hydrogen atom, [H]	4.857
C-H	Fc1ccc([C]2CC2C=Cc2ccncc2)cc1 + hydrogen atom, [H]	4.203
C-H	Fc1ccc(C2[CH]C2C=Cc2ccncc2)cc1 + hydrogen atom, [H]	4.704
C-H	Fc1ccc(C2C[C]2C=Cc2ccncc2)cc1 + hydrogen atom, [H]	3.937
C-H	Fc1ccc(C2CC2[C]=Cc2ccncc2)cc1 + hydrogen atom, [H]	4.686
C-H	Fc1ccc(C2CC2C=[C]c2ccncc2)cc1 + hydrogen atom, [H]	4.582
C-H	Fc1ccc(C2CC2C=Cc2[c]cncc2)cc1 + hydrogen atom, [H]	4.887
C-H	Fc1ccc(C2CC2C=Cc2c[c]ncc2)cc1 + hydrogen atom, [H]	4.650

## COC=CC(O)CC(C)=O

bond	radicals formed	bond dissociation enthalpy (eV)
C-O	methyl radical, [CH3] + CC(=O)CC(O)C=C[O]	2.597
C-O	methoxy radical, C[O] + [CH]=CC(O)CC(C)=O	4.347
C-C	[CH]=COC + CC(=O)C[CH]O	4.205
C-O	COC=C[CH]CC(C)=O + hydroxyl radical, [OH]	3.570
C-C	COC=C[CH]O + [CH2]C(C)=O	2.842
C-C	[CH2]C(O)C=COC + acetyl radical, C[C]=O	3.702
C-C	COC=CC(O)C[C]=O + methyl radical, [CH3]	3.696
C-H	[CH2]OC=CC(O)CC(C)=O + hydrogen atom, [H]	4.236
C-H	CO[C]=CC(O)CC(C)=O + hydrogen atom, [H]	4.740
C-H	COC=[C]C(O)CC(C)=O + hydrogen atom, [H]	4.806
C-H	COC=C[C](O)CC(C)=O + hydrogen atom, [H]	3.493
O-H	COC=CC([O])CC(C)=O + hydrogen atom, [H]	4.707
C-H	COC=CC(O)[CH]C(C)=O + hydrogen atom, [H]	4.040
C-H	[CH2]C(=O)CC(O)C=COC + hydrogen atom, [H]	4.160

## O=C(CS)Nc1cccc(C2CC2)c1

bond	radicals formed	bond dissociation enthalpy (eV)
C-C	O=[C]Nc1cccc(C2CC2)c1 + [CH2]S	3.526
C-S	[CH2]C(=O)Nc1cccc(C2CC2)c1 + sulfanyl radical, [SH]	3.095
C-N	O=[C]CS + [NH]c1cccc(C2CC2)c1	3.690
C-N	[NH]C(=O)CS + [c]1cccc(C2CC2)c1	4.859
C-C	O=C(CS)Nc1c[c]ccc1 + [CH]1CC1	4.888
C-H	O=C([CH]S)Nc1cccc(C2CC2)c1 + hydrogen atom, [H]	3.716
S-H	O=C(C[S])Nc1cccc(C2CC2)c1 + hydrogen atom, [H]	3.752
N-H	O=C(CS)[N]c1cccc(C2CC2)c1 + hydrogen atom, [H]	4.249
C-H	O=C(CS)Nc1[c]ccc(C2CC2)c1 + hydrogen atom, [H]	4.930
C-H	O=C(CS)Nc1c[c]cc(C2CC2)c1 + hydrogen atom, [H]	4.881
C-H	O=C(CS)Nc1cc[c]c(C2CC2)c1 + hydrogen atom, [H]	4.892
C-H	O=C(CS)Nc1cccc([C]2CC2)c1 + hydrogen atom, [H]	4.243
C-H	O=C(CS)Nc1cccc(C2[CH]C2)c1 + hydrogen atom, [H]	4.725
C-H	O=C(CS)Nc1[c]c(C2CC2)ccc1 + hydrogen atom, [H]	4.922

## COOc1ccc(-c2ccccc2)cc1

bond	radicals formed	bond dissociation enthalpy (eV)
C-O	methyl radical, [CH3] + [O]Oc1ccc(-c2ccccc2)cc1	2.941
O-O	methoxy radical, C[O] + [O]c1ccc(-c2ccccc2)cc1	0.674
C-O	CO[O] + [c]1ccc(-c2ccccc2)cc1	3.596
C-C	COOc1cc[c]cc1 + phenyl radical, [c]1ccccc1	5.154
C-H	COOc1[c]cc(-c2ccccc2)cc1 + hydrogen atom, [H]	4.952
C-H	COOc1c[c]c(-c2ccccc2)cc1 + hydrogen atom, [H]	4.883
C-H	COOc1ccc(-c2[c]cccc2)cc1 + hydrogen atom, [H]	4.876
C-H	COOc1ccc(-c2c[c]ccc2)cc1 + hydrogen atom, [H]	4.881
C-H	COOc1ccc(-c2cc[c]cc2)cc1 + hydrogen atom, [H]	4.900

## CNC(=O)OCNC(C)=O

bond	radicals formed	bond dissociation enthalpy (eV)
C-N	methyl radical, [CH3] + CC(=O)NCOC([NH])=O	4.169
C-N	C[NH] + CC(=O)NCO[C]=O	4.466
C-O	CN[C]=O + CC(=O)NC[O]	4.382
C-O	CNC([O])=O + [CH2]NC(C)=O	3.786
C-N	[CH2]OC(=O)NC + CC([NH])=O	4.318
C-N	CNC(=O)OC[NH] + acetyl radical, C[C]=O	4.289
C-C	CNC(=O)OCN[C]=O + methyl radical, [CH3]	3.857
C-H	[CH2]NC(=O)OCNC(C)=O + hydrogen atom, [H]	4.084
N-H	C[N]C(=O)OCNC(C)=O + hydrogen atom, [H]	4.697
C-H	CNC(=O)O[CH]NC(C)=O + hydrogen atom, [H]	4.254
N-H	CNC(=O)OC[N]C(C)=O + hydrogen atom, [H]	4.804
C-H	[CH2]C(=O)NCOC(=O)NC + hydrogen atom, [H]	4.266

## CC=C=CCF

bond	radicals formed	bond dissociation enthalpy (eV)
C-C	methyl radical, [CH3] + [CH]=C=CCF	3.484
C-C	[CH]=C=CC + [CH2]F	3.482
C-F	[CH2]C=C=CC + fluorine atom, [F]	4.303
C-H	[CH2]C=C=CCF + hydrogen atom, [H]	3.872
C-H	C[C]=C=CCF + hydrogen atom, [H]	3.794
C-H	CC=C=[C]CF + hydrogen atom, [H]	3.917
C-H	CC=C=C[CH]F + hydrogen atom, [H]	3.809

## C=Cc1cccc(NCC)c1

bond	radicals formed	bond dissociation enthalpy (eV)
C-C	vinyl radical, [CH]=C + CCNc1c[c]ccc1	5.015
C-N	C=Cc1c[c]ccc1 + CC[NH]	4.360
C-N	C=Cc1cccc([NH])c1 + ethyl radical, [CH2]C	3.166
C-C	[CH2]Nc1cccc(C=C)c1 + methyl radical, [CH3]	3.526
C-H	[CH]=Cc1cccc(NCC)c1 + hydrogen atom, [H]	4.805
C-H	C=[C]c1cccc(NCC)c1 + hydrogen atom, [H]	4.481
C-H	C=Cc1[c]ccc(NCC)c1 + hydrogen atom, [H]	4.915
C-H	C=Cc1c[c]cc(NCC)c1 + hydrogen atom, [H]	4.873
C-H	C=Cc1cc[c]c(NCC)c1 + hydrogen atom, [H]	4.906
N-H	C=Cc1cccc([N]CC)c1 + hydrogen atom, [H]	3.837
C-H	C=Cc1cccc(N[CH]C)c1 + hydrogen atom, [H]	3.941
C-H	[CH2]CNc1cccc(C=C)c1 + hydrogen atom, [H]	4.429
C-H	C=Cc1[c]c(NCC)ccc1 + hydrogen atom, [H]	4.867